Reaction enthalpies from bond strengths (computed, gas phase, 298.15 K, bond dissociation enthalpies in kcal/mol, from a machine-learned potential, ±0.5 kcal/mol)

CC(CN)CC[N+](=O)[O-] + BrBr (bromine) → CBr (bromomethane) + NCC(Br)CC[N+](=O)[O-]: ΔH -6.9 kcal/mol
  broken: C-C in CC(CN)CC[N+](=O)[O-] 88.6, Br-Br in BrBr (bromine) 46.0
  formed: C-Br in CBr (bromomethane) 70.2, C-Br in NCC(Br)CC[N+](=O)[O-] 71.3

CC(CO)CCCN + BrBr (bromine) → CC(CO)CBr + NCCBr: ΔH -9.6 kcal/mol
  broken: C-C in CC(CO)CCCN 88.8, Br-Br in BrBr (bromine) 46.0
  formed: C-Br in CC(CO)CBr 72.1, C-Br in NCCBr 72.3

CC(CO)CCCO + BrBr (bromine) → CC(CO)CBr + OCCBr: ΔH -9.4 kcal/mol
  broken: C-C in CC(CO)CCCO 89.1, Br-Br in BrBr (bromine) 46.0
  formed: C-Br in CC(CO)CBr 72.1, C-Br in OCCBr 72.4

CC(CO)CCF + N (ammonia) → NCF + CC(C)CO: ΔH 2.0 kcal/mol
  broken: C-C in CC(CO)CCF 92.1, N-H in N (ammonia) 107.2
  formed: C-N in NCF 95.8, C-H in CC(C)CO 101.5